Bond dissociation enthalpies (calculated, gas phase, 298.15 K, machine-learned potential, ±0.017 eV)

O=C=CCS:

bond: radicals formed | bond dissociation enthalpy (eV)
- C-S: [CH2]C=C=O + sulfanyl radical, [SH] | 2.721
- C-C: [CH]=C=O + [CH2]S | 3.700
- C-H: O=C=C[CH]S + hydrogen atom, [H] | 3.773
- S-H: O=C=CC[S] + hydrogen atom, [H] | 3.801
- C-H: O=C=[C]CS + hydrogen atom, [H] | 4.421

O=C=CC[SiH3]:

- C-Si: [CH2]C=C=O + [SiH3] | 3.212
- C-H: O=C=C[CH][SiH3] + hydrogen atom, [H] | 3.708
- C-C: [CH]=C=O + [CH2][SiH3] | 3.852
- Si-H: O=C=CC[SiH2] + hydrogen atom, [H] | 3.996
- C-H: O=C=[C]C[SiH3] + hydrogen atom, [H] | 4.236